Computed heats of reaction (isolated molecules, 298.15 K, ±0.8 kcal/mol)

reaction	type	ΔH (kcal/mol)
N#Cc1ccccc1COc1ncccn1 + C -> C#N + Cc1ccccc1COc1ncccn1	exchange of groups with methane	9.2
C=CCCP(C)(C)=O + Br -> CP(C)(=O)CCCCBr	addition of hydrogen bromide to the C=C bond	-18.4
C=Cc1coc(Cc2ccccc2)n1 + ClCl -> C=Cc1coc(C(Cl)c2ccccc2)n1 + Cl	chlorination of a saturated carbon	-25.5
CC(=O)c1ccc(C(=O)O)s1 + O[N+](=O)[O-] -> CC(=O)c1cc([N+](=O)[O-])c(C(=O)O)s1 + O	nitration of the aromatic ring with nitric acid	-22.0